# Computed bond lengths and angles (isolated molecules, atoms numbered as in the SMILES, hydrogens last)

## O/C(=C/[C@H]1CO1)COC(F)(F)F

bond	length (Å)
O1-C2	1.362
C2=C3	1.334
C3-C4	1.478
C4-C5	1.467
C5-O6	1.429
C2-C7	1.500
C7-O8	1.447
O8-C9	1.340
C9-F10	1.320
C9-F11	1.334
C9-F12	1.337
O6-C4	1.432
O1-H13	0.962
C3-H14	1.082
C4-H15	1.085
C5-H16	1.082
C5-H17	1.082
C7-H18	1.082
C7-H19	1.090

angle	value (degrees)
O1-C2-C3	119.5
O1-C2-C7	115.1
C3-C2-C7	125.4
C2-C3-C4	125.5
C3-C4-C5	121.0
C3-C4-O6	118.0
C5-C4-O6	59.1
C4-C5-O6	59.3
C5-O6-C4	61.7
C2-C7-O8	105.5
C7-O8-C9	115.1
O8-C9-F10	108.2
O8-C9-F11	112.4
O8-C9-F12	112.4

## O/C(=C\[C@H]1CO1)Cc1ccncc1

bond	length (Å)
O1-C2	1.354
C2=C3	1.342
C3-C4	1.478
C4-C5	1.468
C5-O6	1.436
C2-C7	1.499
C7-C8	1.508
C8:C9	1.392
C9:C10	1.389
C10:N11	1.336
N11:C12	1.334
C12:C13	1.390
O6-C4	1.445
C13:C8	1.391
O1-H14	0.973
C3-H15	1.080
C4-H16	1.084
C5-H17	1.082
C5-H18	1.081
C7-H19	1.091
C7-H20	1.088
C9-H21	1.080
C10-H22	1.082
C12-H23	1.083
C13-H24	1.082

angle	value (degrees)
O1-C2-C3	124.8
O1-C2-C7	111.9
C3-C2-C7	123.3
C2-C3-C4	125.3
C3-C4-C5	122.1
C3-C4-O6	117.0
C5-C4-O6	59.1
C4-C5-O6	59.7
C5-O6-C4	61.2
C2-C7-C8	111.5
C7-C8-C9	121.7
C7-C8-C13	121.0
C9-C8-C13	117.3
C8-C9-C10	119.1

## O/C(=C/CCl)COC(F)(F)F

bond	length (Å)
O1-C2	1.358
C2=C3	1.336
C3-C4	1.483
C4-Cl5	1.808
C2-C6	1.494
C6-O7	1.443
O7-C8	1.343
C8-F9	1.334
C8-F10	1.318
C8-F11	1.336
O1-H12	0.962
C3-H13	1.081
C4-H14	1.084
C4-H15	1.085
C6-H16	1.085
C6-H17	1.091

angle	value (degrees)
O1-C2-C3	120.0
O1-C2-C6	115.1
C3-C2-C6	124.6
C2-C3-C4	124.2
C3-C4-Cl5	112.2
C2-C6-O7	106.4
C6-O7-C8	115.0
O7-C8-F9	112.1
O7-C8-F10	108.2
O7-C8-F11	112.3
F9-C8-F10	108.7
F9-C8-F11	106.9
F10-C8-F11	108.5

## O/C(=C\CCl)Cc1ccc(F)cc1

bond	length (Å)
O1-C2	1.359
C2=C3	1.339
C3-C4	1.486
C4-Cl5	1.820
C2-C6	1.500
C6-C7	1.501
C7:C8	1.394
C8:C9	1.391
C9:C10	1.382
C10-F11	1.343
C10:C12	1.383
C12:C13	1.390
C13:C7	1.394
O1-H14	0.965
C3-H15	1.079
C4-H16	1.087
C4-H17	1.083
C6-H18	1.092
C6-H19	1.092
C8-H20	1.082
C9-H21	1.080
C12-H22	1.080
C13-H23	1.082

angle	value (degrees)
O1-C2-C3	123.5
O1-C2-C6	110.7
C3-C2-C6	125.9
C2-C3-C4	122.7
C3-C4-Cl5	112.8
C2-C6-C7	114.5
C6-C7-C8	120.6
C6-C7-C13	120.8
C8-C7-C13	118.7
C7-C8-C9	121.2
C8-C9-C10	118.4
C9-C10-F11	118.9
C9-C10-C12	122.2
F11-C10-C12	118.8

## O/C(=C\CCl)Cc1cccs1

bond	length (Å)
O1-C2	1.359
C2=C3	1.338
C3-C4	1.486
C4-Cl5	1.821
C2-C6	1.501
C6-C7	1.493
C7:C8	1.367
C8:C9	1.422
C9:C10	1.365
C10:S11	1.712
S11:C7	1.720
O1-H12	0.965
C3-H13	1.079
C4-H14	1.087
C4-H15	1.083
C6-H16	1.092
C6-H17	1.092
C8-H18	1.080
C9-H19	1.079
C10-H20	1.077

angle	value (degrees)
O1-C2-C3	123.7
O1-C2-C6	110.4
C3-C2-C6	125.9
C2-C3-C4	122.6
C3-C4-Cl5	112.7
C2-C6-C7	115.1
C6-C7-C8	128.0
C6-C7-S11	121.4
C8-C7-S11	110.7
C7-C8-C9	113.1
C8-C9-C10	112.3
C9-C10-S11	111.5
C10-S11-C7	92.4

## O/C(=C/CCl)Cc1ccncc1

bond	length (Å)
O1-C2	1.362
C2=C3	1.339
C3-C4	1.480
C4-Cl5	1.812
C2-C6	1.496
C6-C7	1.510
C7:C8	1.392
C8:C9	1.388
C9:N10	1.337
N10:C11	1.334
C11:C12	1.391
C12:C7	1.389
O1-H13	0.961
C3-H14	1.085
C4-H15	1.084
C4-H16	1.085
C6-H17	1.087
C6-H18	1.090
C8-H19	1.082
C9-H20	1.082
C11-H21	1.083
C12-H22	1.081

angle	value (degrees)
O1-C2-C3	122.7
O1-C2-C6	109.9
C3-C2-C6	127.4
C2-C3-C4	125.3
C3-C4-Cl5	111.6
C2-C6-C7	111.6
C6-C7-C8	120.9
C6-C7-C12	121.6
C8-C7-C12	117.5
C7-C8-C9	119.0
C8-C9-N10	124.0
C9-N10-C11	116.6
N10-C11-C12	123.8
C11-C12-C7	119.1